# Electron affinities of radicals, calculated (isolated molecules, 298.15 K, ±2 kJ/mol)

radical	anion	electron affinity (kJ/mol)
[NH]CCOC(=O)C(N)S	[NH-]CCOC(=O)C(N)S	111.5
NCCOC(=O)[C](N)S	NCCOC(=O)[C-](N)S	140.1
NCCOC(=O)C(N)[S]	NCCOC(=O)C(N)[S-]	273.9
[CH2]C(=O)c1cc(C#N)cc(C(=O)OC)c1	[CH2-]C(=O)c1cc(C#N)cc(C(=O)OC)c1	254.4
[NH]Cc1ccc(C=O)c(B(O)O)c1	[NH-]Cc1ccc(C=O)c(B(O)O)c1	139.6
NCc1ccc(C=O)c(B([O])O)c1	NCc1ccc(C=O)c(B([O-])O)c1	358.5
NCCB([O])O	NCCB([O-])O	294.2
CC1[CH]C(=O)N([N+](=O)[O-])CC1	CC1[CH-]C(=O)N([N+](=O)[O-])CC1	221.8
C[N]S(=O)(=O)c1cccc([N+](=O)[O-])c1	C[N-]S(=O)(=O)c1cccc([N+](=O)[O-])c1	333.5
O=C[CH]NC(=O)OCF	O=C[CH-]NC(=O)OCF	196.8
O=CC[N]C(=O)OCF	O=CC[N-]C(=O)OCF	337.7